Calculated enthalpies of homolysis of C(#CC1CC2CCNC2C1)c1cc2cnccc2c2nncnc12 (gas phase, 298.15 K, machine-learned potential, ±0.8 kcal/mol):

bond: radicals formed; enthalpy of homolysis (kcal/mol)
C-C: [C]#CC1CC2CCNC2C1 + [c]1cc2cnccc2c2nncnc12; 141.5
C-C: [C]#Cc1cc2cnccc2c2nncnc12 + [CH]1CC2CCNC2C1; 125.6
C-H: C(#CC1CC2CCNC2C1)c1cc2cnc[c]c2c2nncnc12 + hydrogen atom, [H]; 115.1
C-H: C(#CC1CC2CCNC2C1)c1[c]c2cnccc2c2nncnc12 + hydrogen atom, [H]; 114.6
C-H: C(#CC1CC2CCNC2C1)c1cc2cn[c]cc2c2nncnc12 + hydrogen atom, [H]; 111.1
C-H: C(#CC1CC2CCNC2C1)c1cc2cnccc2c2nn[c]nc12 + hydrogen atom, [H]; 110.7
C-H: C(#CC1CC2CCNC2C1)c1cc2[c]nccc2c2nncnc12 + hydrogen atom, [H]; 107.0
C-H: C(#CC1[CH]C2NCCC2C1)c1cc2cnccc2c2nncnc12 + hydrogen atom, [H]; 101.3
C-H: C(#CC1CC2[CH]CNC2C1)c1cc2cnccc2c2nncnc12 + hydrogen atom, [H]; 100.3
C-H: C(#CC1C[C]2CCNC2C1)c1cc2cnccc2c2nncnc12 + hydrogen atom, [H]; 99.7
C-H: C(#CC1[CH]C2CCNC2C1)c1cc2cnccc2c2nncnc12 + hydrogen atom, [H]; 99.5
N-H: C(#CC1CC2CC[N]C2C1)c1cc2cnccc2c2nncnc12 + hydrogen atom, [H]; 94.2
C-H: C(#CC1C[C]2NCCC2C1)c1cc2cnccc2c2nncnc12 + hydrogen atom, [H]; 93.7
C-H: C(#CC1CC2C[CH]NC2C1)c1cc2cnccc2c2nncnc12 + hydrogen atom, [H]; 93.1
C-H: C(#Cc1cc2cnccc2c2nncnc12)[C]1CC2CCNC2C1 + hydrogen atom, [H]; 84.5